**Computed enthalpies of isomers of C5H8N2 (gas phase, 298.15 K, machine-learned potential, ±0.17 kcal/mol)**

| isomer | ΔH relative to the lowest isomer listed (kcal/mol) |
| --- | --- |
| CC#C[C@@H]1N[C@H]1N | 0.0 |
| CC#C[C@@H]1N[C@@H]1N | 0.4 |